## Computed vibrations (isolated molecules, harmonic)

### C(=C\Oc1ccccc1)/OCc1cccs1, C13H12O2S

Vibrational wavenumbers, cm⁻¹: 24, 31, 41, 51, 84, 141, 180, 229, 240, 308, 326, 359, 400, 420, 460, 491, 514, 571, 592, 611, 630, 674, 687, 703, 715, 767, 768, 808, 836, 839, 848, 873, 909, 916, 935, 980, 981, 998, 1015, 1028, 1043, 1064, 1099, 1100, 1157, 1170, 1188, 1190, 1221, 1252, 1267, 1301, 1321, 1334, 1342, 1355, 1382, 1409, 1481, 1491, 1505, 1528, 1579, 1638, 1649, 1726, 3024, 3109, 3181, 3189, 3197, 3201, 3204, 3205, 3212, 3223, 3225, 3253
Zero-point energy: 5.951 eV
Entropy at 298.15 K (vibrations below 60 cm^-1 counted as 60): 499.4 J/(mol K)
Rotational constants (GHz): 0.784, 0.317, 0.249

### C(=C/C1CC1)/Cc1ccccc1, C12H14

Vibrational wavenumbers, cm⁻¹: 18, 24, 56, 120, 170, 228, 282, 301, 386, 411, 479, 481, 560, 613, 628, 710, 747, 751, 777, 829, 839, 860, 860, 919, 922, 935, 971, 988, 993, 1004, 1018, 1035, 1050, 1054, 1076, 1099, 1129, 1163, 1172, 1199, 1204, 1216, 1223, 1240, 1290, 1305, 1338, 1351, 1368, 1459, 1474, 1484, 1492, 1512, 1532, 1632, 1652, 1711, 3041, 3082, 3131, 3144, 3149, 3161, 3169, 3172, 3184, 3186, 3193, 3205, 3231, 3245
Zero-point energy: 6.115 eV
Entropy at 298.15 K (vibrations below 60 cm^-1 counted as 60): 435.7 J/(mol K)
Rotational constants (GHz): 2.403, 0.425, 0.383